**Computed binding of pairs of molecules (gas phase, best geometry found, against the relaxed molecules far apart, machine-learned potential, ±0.1 kcal/mol)**

pair	binding energy (kcal/mol)	closest contact
CO[SiH2]Br with C#C (acetylene)	2.9	O···H 2.23 Å
C#C[C@@H](C)C#N with CBr (bromomethane)	4.8	N···H 2.47 Å
C#C/C=N/N with NC=O (formamide)	9.4	N···H 2.11 Å
CN(CO)N=O with CNC(C)=O (N-methylacetamide)	10.8	H···O 1.77 Å
CO[C@@H](C)O with C=C (ethylene)	3.6	H···H 2.46 Å
CC[C@@H](C)C#N with Cl (hydrogen chloride)	6.1	N···H 1.99 Å
Br (hydrogen bromide) with FC(F)F (fluoroform)	1.9	H···F 2.56 Å
Cl/C=C/CBr with C=C (ethylene)	3.2	H···H 2.70 Å
C=CCCC=S with CC(N)=O (acetamide)	6.3	H···O 2.48 Å
[NH4+] (ammonium) with CS (methanethiol)	16.9	H···S 2.14 Å
C[N+](C)(C)C (tetramethylammonium) with CC (ethane)	3.1	H···H 2.35 Å
N#CC[C@@H](F)Cl with C=C (ethylene)	3.3	H···H 2.71 Å